Proton affinities (computed, isolated molecules, 298.15 K, ±0.02 eV):

**COC(O)CC(F)F**

ion formed: atom; proton affinity (eV)
C[OH+]C(O)CC(F)F: O; 8.331

**OC1CNCCO1**

OC1C[NH2+]CCO1: N; 9.690
OC1CNCC[OH+]1: O; 8.649

**CC(=O)ONCF**

CC(=O)O[NH2+]CF: N; 8.612
CC(=[OH+])ONCF: O; 8.535

**C#CCC(=O)OCF**

C#CCC(=[OH+])OCF: O; 8.336
C#CCC(=O)[OH+]CF: O; 7.522